A relaxed molecule: calculated positions (Å); atoms in the order of the SMILES, hydrogens last

atom  x (Å)   y (Å)   z (Å)
C1    -0.745  2.332   0.945
C2    -0.737  0.849   0.645
Cl3   -2.416  0.208   0.829
C4    -0.213  0.543   -0.744
C5    -0.193  -0.935  -1.118
C6    0.519   -1.823  -0.109
N7    1.869   -1.328  0.159
H8    0.275   2.713   0.894
H9    -1.142  2.528   1.939
H10   -1.355  2.864   0.217
H11   -0.154  0.316   1.391
H12   -0.810  1.096   -1.473
H13   0.803   0.941   -0.780
H14   0.291   -1.038  -2.092
H15   -1.215  -1.299  -1.236
H16   0.499   -2.855  -0.478
H17   -0.032  -1.820  0.833
H18   2.323   -1.904  0.855
H19   2.433   -1.392  -0.678

Bonds of each atom but hydrogen, with their lengths:
C1: C2 1.513, H8 1.090, H9 1.088, H10 1.089
C2: C1 1.513, Cl3 1.807, C4 1.516, H11 1.087
Cl3: C2 1.807
C4: C2 1.516, C5 1.525, H12 1.093, H13 1.092
C5: C4 1.525, C6 1.521, H14 1.092, H15 1.091
C6: C5 1.521, N7 1.463, H16 1.096, H17 1.091
N7: C6 1.463, H18 1.011, H19 1.011

SMILES: C[C@@H](Cl)CCCN